## Electron affinities of radicals (calculated, gas phase, 298.15 K, machine-learned potential, ±0.5 kcal/mol)

radical	anion	electron affinity (kcal/mol)
CC(C[CH]C#N)C(F)(F)F	CC(C[CH-]C#N)C(F)(F)F	41.0
[CH2]C(=O)Oc1cc(C=C)[nH]n1	C=Cc1cc(OC([CH2-])=O)n[nH]1	49.1
C=CCC(O)[CH]C(=O)O	C=CCC(O)[CH-]C(=O)O	51.6
O=C([CH]CO)NCCl	O=C([CH-]CO)NCCl	52.5
[CH2]C(=O)NCC(=O)C=CCNC(C)=O	[CH2-]C(=O)NCC(=O)C=CCNC(C)=O	53.1
[CH2]C(=O)NCC=CC(=O)CNC(C)=O	[CH2-]C(=O)NCC=CC(=O)CNC(C)=O	55.9
CC(=O)N[CH]C(=O)C=CCNC(C)=O	CC(=O)N[CH-]C(=O)C=CCNC(C)=O	59.7
COP(=O)(O)OC[S]	COP(=O)(O)OC[S-]	63.2
C=CC1=CC(OC(C)=O)=N[N]1	C=Cc1cc(OC(C)=O)n[n-]1	71.2
CC(=O)[N]CC=CC(=O)CNC(C)=O	CC(=O)[N-]CC=CC(=O)CNC(C)=O	79.6
CC(=O)[N]CC(=O)C=CCNC(C)=O	CC(=O)[N-]CC(=O)C=CCNC(C)=O	80.7
O=C(CCO)[N]CCl	O=C(CCO)[N-]CCl	83.2
C=CCC(O)CC([O])=O	C=CCC(O)CC(=O)[O-]	91.0
COP([O])(=O)OCS	COP(=O)([O-])OCS	106.0